Computed bond lengths and angles (isolated molecules, atoms numbered as in the SMILES, hydrogens last)

COC(=O)c1ccc(S(N)(=O)=O)nc1:

bond	length (Å)
C1-O2	1.434
O2-C3	1.338
C3=O4	1.205
C3-C5	1.488
C5:C6	1.389
C6:C7	1.388
C7:C8	1.387
C8-S9	1.780
S9-N10	1.631
S9=O11	1.424
S9=O12	1.428
C8:N13	1.329
N13:C14	1.331
C14:C5	1.396

angle	value (degrees)
C1-O2-C3	114.4
O2-C3-O4	124.0
O2-C3-C5	112.2
O4-C3-C5	123.8
C3-C5-C6	118.7
C3-C5-C14	122.3
C6-C5-C14	119.0
C5-C6-C7	118.8
C6-C7-C8	117.1
C7-C8-S9	119.6
C7-C8-N13	125.4
S9-C8-N13	115.0
C8-S9-N10	102.4
C8-S9-O11	106.9

N#Cc1ncccc1/N=N/C(=N/O)c1cc(C(F)F)ns1:

bond	length (Å)
N1#C2	1.157
C2-C3	1.442
C3:N4	1.337
N4:C5	1.331
C5:C6	1.392
C6:C7	1.383
C7:C8	1.390
C8-N9	1.421
N9=N10	1.248
N10-C11	1.429
C11=N12	1.284
N12-O13	1.386
C11-C14	1.453
C14:C15	1.378
C15:C16	1.412
C16-C17	1.496
C17-F18	1.357
C17-F19	1.357
C16:N20	1.319
N20:S21	1.633
C8:C3	1.402
S21:C14	1.720

angle	value (degrees)
N1-C2-C3	176.8
C2-C3-N4	114.8
C2-C3-C8	122.3
N4-C3-C8	122.9
C3-N4-C5	117.9
N4-C5-C6	123.5
C5-C6-C7	118.4
C6-C7-C8	119.0
C7-C8-N9	115.5
C7-C8-C3	118.2
N9-C8-C3	126.2
C8-N9-N10	113.8
N9-N10-C11	112.7
N10-C11-N12	115.9

O=[N+]([O-])c1ccc(-c2cccnc2B(O)O)cc1:

bond	length (Å)
O1=N2	1.222
N2-O3	1.222
N2-C4	1.468
C4:C5	1.386
C5:C6	1.386
C6:C7	1.396
C7-C8	1.482
C8:C9	1.397
C9:C10	1.384
C10:C11	1.390
C11:N12	1.329
N12:C13	1.353
C13-B14	1.587
B14-O15	1.358
B14-O16	1.354
C7:C17	1.396
C17:C18	1.388
C18:C4	1.385
C13:C8	1.403

angle	value (degrees)
O1-N2-O3	124.7
O1-N2-C4	117.6
O3-N2-C4	117.6
N2-C4-C5	118.8
N2-C4-C18	118.8
C5-C4-C18	122.3
C4-C5-C6	118.5
C5-C6-C7	120.7
C6-C7-C8	120.8
C6-C7-C17	119.3
C8-C7-C17	119.9
C7-C8-C9	118.4
C7-C8-C13	123.3
C9-C8-C13	118.3

O[C@H]1C[C@@H](F)O1:

bond	length (Å)
O1-C2	1.381
C2-C3	1.524
C3-C4	1.523
C4-F5	1.367
C4-O6	1.408
O6-C2	1.446

angle	value (degrees)
O1-C2-C3	112.5
O1-C2-O6	113.8
C3-C2-O6	90.8
C2-C3-C4	84.8
C3-C4-F5	114.0
C3-C4-O6	92.3
F5-C4-O6	111.4
C4-O6-C2	92.1

COC(=O)N1CCC[C@H]1/C=C/[C@H]1Cc2ccccc2O1:

bond	length (Å)
C1-O2	1.429
O2-C3	1.354
C3=O4	1.214
C3-N5	1.350
N5-C6	1.460
C6-C7	1.525
C7-C8	1.529
C8-C9	1.532
C9-C10	1.500
C10=C11	1.331
C11-C12	1.486
C12-C13	1.541
C13-C14	1.503
C14:C15	1.384
C15:C16	1.396
C16:C17	1.392
C17:C18	1.395
C18:C19	1.384
C19-O20	1.364
C9-N5	1.467
O20-C12	1.453
C19:C14	1.390

angle	value (degrees)
C1-O2-C3	113.5
O2-C3-O4	123.9
O2-C3-N5	111.0
O4-C3-N5	125.1
C3-N5-C6	125.3
C3-N5-C9	120.2
C6-N5-C9	113.7
N5-C6-C7	102.4
C6-C7-C8	103.0
C7-C8-C9	103.6
C8-C9-C10	113.2
C8-C9-N5	101.9
C10-C9-N5	111.0
C9-C10-C11	123.2

COC(=O)N1CCC[C@H]1/C=C/[C@@H]1Cc2ccccc2O1:

bond	length (Å)
C1-O2	1.428
O2-C3	1.352
C3=O4	1.214
C3-N5	1.349
N5-C6	1.460
C6-C7	1.527
C7-C8	1.528
C8-C9	1.536
C9-C10	1.505
C10=C11	1.330
C11-C12	1.489
C12-C13	1.543
C13-C14	1.503
C14:C15	1.384
C15:C16	1.396
C16:C17	1.392
C17:C18	1.395
C18:C19	1.383
C19-O20	1.364
C9-N5	1.457
O20-C12	1.444
C19:C14	1.390

angle	value (degrees)
C1-O2-C3	113.7
O2-C3-O4	123.9
O2-C3-N5	111.5
O4-C3-N5	124.5
C3-N5-C6	120.2
C3-N5-C9	126.0
C6-N5-C9	113.6
N5-C6-C7	102.9
C6-C7-C8	103.4
C7-C8-C9	102.8
C8-C9-C10	111.5
C8-C9-N5	101.6
C10-C9-N5	113.5
C9-C10-C11	124.7